# Enthalpies of homolysis, calculated (isolated molecules, 298.15 K, from a machine-learned potential, ±0.5 kcal/mol)

## C=C(C)COCC(C)(C)C

bond: radicals formed; enthalpy of homolysis (kcal/mol)
C-C: C=[C]COCC(C)(C)C + [CH3]; 101.0
C-C: C=[C]C + [CH2]OCC(C)(C)C; 95.4
C-O: [CH2]C(=C)C + CC(C)(C)C[O]; 72.1
C-O: C=C(C)C[O] + [CH2]C(C)(C)C; 87.6
C-C: [CH2]OCC(=C)C + C[C](C)C; 84.9
C-C: C=C(C)COC[C](C)C + [CH3]; 88.9
C-H: [CH]=C(C)COCC(C)(C)C + [H]; 111.9
C-H: [CH2]C(=C)COCC(C)(C)C + [H]; 89.1
C-H: C=C(C)[CH]OCC(C)(C)C + [H]; 82.5
C-H: C=C(C)CO[CH]C(C)(C)C + [H]; 95.8
C-H: [CH2]C(C)(C)COCC(=C)C + [H]; 102.5

## COC(=O)c1csc(C(F)(F)F)n1

C-O: [CH3] + [O]C(=O)c1csc(C(F)(F)F)n1; 88.8
C-O: C[O] + O=[C]c1csc(C(F)(F)F)n1; 101.2
C-C: CO[C]=O + FC(F)(F)c1n[c]cs1; 107.2
C-C: COC(=O)c1cs[c]n1 + F[C](F)F; 104.5
C-F: COC(=O)c1csc([C](F)F)n1 + [F]; 116.4
C-H: [CH2]OC(=O)c1csc(C(F)(F)F)n1 + [H]; 99.5
C-H: COC(=O)c1[c]sc(C(F)(F)F)n1 + [H]; 120.0